Enthalpies of isomers of C8H16BNO3, calculated (gas phase, 298.15 K, from a machine-learned potential, ±0.02 eV):

isomer,relative enthalpy (eV)
OC[C@]1(B(O)O)C[C@H]2CCN[C@H]2C1,0.084
OB(O)[C@H]1CN[C@H]2COCC[C@@H]2C1,0.000
OB(O)[C@H]1CCCCC[C@]2(O)N[C@H]12,0.636
OB(O)[C@]12CCCCC[C@@H]1OCN2,0.309